Geometry and vibrations (calculated, isolated molecules, Å, at the energy minimum)

**CC(=O)Nc1ccc2cccc(C)c2c1, C13H13NO**

Harmonic vibrations (cm^-1): 12, 41, 61, 118, 127, 162, 193, 228, 249, 304, 333, 356, 420, 458, 495, 519, 520, 521, 542, 549, 613, 645, 665, 720, 765, 766, 786, 832, 875, 911, 921, 947, 964, 969, 985, 998, 1026, 1057, 1063, 1081, 1093, 1168, 1182, 1227, 1232, 1271, 1276, 1292, 1366, 1401, 1407, 1415, 1424, 1471, 1479, 1492, 1494, 1498, 1513, 1534, 1584, 1635, 1650, 1678, 1761, 3036, 3052, 3099, 3126, 3129, 3163, 3170, 3172, 3178, 3186, 3200, 3263, 3639
Zero-point energy: 144.0 kcal/mol
Entropy at 298.15 K (vibrations below 60 cm^-1 counted as 60): 480.6 J/(mol K)
Rotational constants (GHz): 1.289, 0.370, 0.289

28
C13H13NO
H 3.761 -1.250 -3.093
H 0.216 0.512 1.331
H 3.848 0.460 1.235
C 2.980 -0.969 -2.400
C 3.326 -0.471 -1.125
H -2.743 -0.588 -1.552
C -2.389 0.843 2.115
C -0.725 -0.845 -2.174
H -4.485 0.355 2.408
C 1.663 -1.094 -2.753
O -1.362 1.096 2.714
H 2.373 -0.204 1.941
H 2.375 1.430 1.304
H -3.664 1.119 3.787
C -1.353 0.000 0.000
C -1.699 -0.493 -1.282
C -0.030 0.133 0.355
H -0.995 -1.219 -3.153
C 0.646 -0.726 -1.840
C -3.755 1.105 2.706
H 4.372 -0.377 -0.862
C 2.371 -0.102 -0.208
H -3.340 0.155 0.467
H -4.107 2.081 2.374
N -2.426 0.325 0.847
H 1.382 -1.474 -3.727
C 0.993 -0.229 -0.558
C 2.765 0.425 1.141

**CC(=O)Nc1ccc2cccc(C3CC3)c2c1, C15H15NO**

Harmonic vibrations (cm^-1): 35, 52, 57, 62, 98, 103, 152, 177, 190, 284, 286, 305, 349, 378, 431, 472, 484, 519, 526, 538, 554, 584, 618, 643, 679, 706, 765, 766, 785, 799, 832, 837, 851, 913, 923, 926, 942, 956, 965, 969, 986, 1025, 1042, 1056, 1057, 1071, 1085, 1119, 1136, 1167, 1182, 1203, 1207, 1230, 1238, 1270, 1274, 1285, 1357, 1394, 1402, 1412, 1423, 1472, 1473, 1480, 1496, 1501, 1518, 1533, 1582, 1634, 1647, 1676, 1760, 3052, 3127, 3143, 3144, 3151, 3162, 3167, 3174, 3184, 3186, 3201, 3231, 3244, 3265, 3638
Zero-point energy: 165.8 kcal/mol
Entropy at 298.15 K (vibrations below 60 cm^-1 counted as 60): 517.3 J/(mol K)
Rotational constants (GHz): 0.718, 0.346, 0.238

32
C15H15NO
C 2.227 -4.160 1.536
H -3.064 -0.216 -3.505
H -1.638 4.600 -0.441
C -0.965 -0.449 -2.800
H 0.011 4.171 1.348
H 2.431 -4.080 2.603
C -0.361 3.363 0.732
O 0.618 -3.153 0.082
C -0.357 0.977 0.166
H 1.712 -5.093 1.330
C -1.312 1.241 -0.865
C -1.820 0.116 -1.696
H 3.176 -4.165 1.002
C 1.057 1.773 1.984
C 0.127 -0.336 0.393
H 1.419 2.587 2.599
C -1.750 2.531 -1.054
H 2.239 0.305 2.972
C 0.113 2.050 0.966
H -0.966 -1.518 -2.944
C 1.383 -3.020 1.017
C 1.513 0.502 2.193
H -2.482 2.730 -1.824
H 2.250 -1.858 2.429
H -0.017 0.038 -2.976
C 1.048 -0.568 1.388
C -2.210 0.327 -3.130
C -1.274 3.598 -0.261
H -2.079 1.314 -3.546
N 1.589 -1.834 1.673
H -0.214 -1.153 -0.217
H -2.403 -0.619 -1.154

**CC(=O)Nc1ccc2cccc(C=O)c2c1, C13H11NO2**

Harmonic vibrations (cm^-1): 26, 35, 55, 92, 121, 149, 159, 205, 251, 282, 315, 331, 417, 421, 447, 510, 519, 529, 541, 562, 618, 644, 659, 670, 736, 763, 784, 800, 859, 882, 912, 916, 936, 989, 997, 1002, 1019, 1023, 1058, 1073, 1095, 1167, 1187, 1224, 1235, 1260, 1286, 1314, 1357, 1402, 1407, 1414, 1439, 1466, 1480, 1489, 1497, 1543, 1583, 1624, 1642, 1672, 1741, 1765, 2922, 3053, 3127, 3170, 3170, 3178, 3181, 3209, 3212, 3257, 3628
Zero-point energy: 132.5 kcal/mol
Entropy at 298.15 K (vibrations below 60 cm^-1 counted as 60): 492.2 J/(mol K)
Rotational constants (GHz): 1.043, 0.318, 0.244

27
C13H11NO2
O 0.710 2.966 1.689
H -0.127 -2.184 -1.858
H 0.853 1.509 0.089
H -2.718 -2.205 2.105
C 0.453 -0.293 -0.992
H 1.761 0.993 -1.883
C -1.291 -0.942 1.103
H -1.661 -2.746 -0.011
C 0.303 0.580 0.066
H 3.703 -0.072 -3.620
H -3.032 -0.678 4.022
C -0.260 -1.514 -1.026
C -1.638 0.788 3.262
N 1.331 0.094 -2.015
C -2.354 -0.423 3.221
C 2.705 0.150 -3.998
H -0.382 2.960 3.373
H -1.772 1.460 4.100
C 1.685 -0.580 -3.157
C -0.765 1.149 2.257
H 2.632 -0.213 -5.018
H 2.562 1.229 -3.980
C -1.110 -1.815 0.007
C -2.178 -1.268 2.157
O 1.250 -1.671 -3.466
C -0.091 2.447 2.438
C -0.567 0.281 1.135

**CC(=O)Nc1ccc2cccc(CN)c2c1, C13H14N2O**

Harmonic vibrations (cm^-1): 25, 35, 59, 80, 104, 129, 154, 191, 222, 267, 293, 309, 353, 378, 436, 454, 499, 516, 518, 530, 542, 596, 622, 643, 685, 722, 766, 767, 795, 837, 855, 890, 911, 920, 925, 952, 966, 970, 986, 1026, 1057, 1058, 1080, 1105, 1159, 1173, 1182, 1224, 1236, 1270, 1275, 1290, 1359, 1379, 1393, 1405, 1410, 1420, 1471, 1480, 1496, 1499, 1508, 1533, 1582, 1633, 1648, 1669, 1678, 1758, 3051, 3054, 3095, 3129, 3164, 3167, 3169, 3177, 3187, 3200, 3263, 3498, 3583, 3638
Zero-point energy: 155.4 kcal/mol
Entropy at 298.15 K (vibrations below 60 cm^-1 counted as 60): 506.2 J/(mol K)
Rotational constants (GHz): 0.911, 0.363, 0.265

30
C13H14N2O
H 2.976 -0.950 -1.371
C -2.243 -2.104 1.544
C 1.606 2.737 -1.013
H 2.384 4.700 -1.195
H -3.216 0.173 2.177
C 0.194 0.314 0.105
C 2.028 -0.945 -0.847
H 2.982 1.298 -1.382
H -2.079 -4.259 1.565
C 0.200 -2.134 0.207
H 3.606 3.444 -1.495
H -2.354 1.359 -0.353
H -3.592 0.319 -0.229
H -1.772 1.120 1.907
N -3.058 1.010 0.284
H -0.259 1.264 0.326
C -1.688 -0.901 1.175
C -0.412 -3.348 0.599
N 2.072 1.449 -0.984
C -1.611 -3.334 1.260
H 2.360 3.787 -2.703
H -3.191 -2.105 2.066
C -0.432 -0.897 0.494
H 1.932 -3.062 -0.688
C -2.433 0.384 1.449
H 0.083 -4.283 0.369
C 1.397 0.291 -0.561
C 1.445 -2.121 -0.469
C 2.564 3.725 -1.634
O 0.510 3.069 -0.603

**CC(=O)Nc1ccc2cccc(Cl)c2c1, C12H10ClNO**

Harmonic vibrations (cm^-1): 8, 26, 57, 116, 119, 159, 200, 214, 297, 326, 331, 407, 421, 461, 512, 522, 529, 537, 554, 613, 643, 664, 685, 753, 783, 793, 847, 856, 874, 887, 917, 982, 987, 1000, 1006, 1026, 1058, 1078, 1163, 1167, 1199, 1230, 1258, 1273, 1308, 1348, 1399, 1402, 1413, 1456, 1480, 1482, 1497, 1543, 1572, 1619, 1644, 1677, 1767, 3053, 3127, 3170, 3181, 3183, 3186, 3201, 3214, 3257, 3632
Zero-point energy: 120.6 kcal/mol
Entropy at 298.15 K (vibrations below 60 cm^-1 counted as 60): 479.6 J/(mol K)
Rotational constants (GHz): 1.047, 0.305, 0.236

25
C12H10ClNO
H -0.162 0.590 2.485
C -0.295 0.532 1.419
H 2.859 -2.639 3.866
C 1.819 -1.310 2.583
N 1.456 -1.207 1.264
H -1.850 1.013 -4.477
O 1.335 -0.646 3.477
H 2.835 -3.187 2.175
C -0.600 0.343 -1.374
H 1.941 -1.815 0.627
H -1.830 1.995 1.342
C -2.365 2.048 -1.291
C -1.406 1.244 -0.630
Cl 0.162 -0.785 -3.740
C -0.799 0.295 -2.780
C -1.219 1.309 0.771
C -2.524 1.967 -2.649
C 2.914 -2.321 2.831
C -1.730 1.079 -3.406
C 0.500 -0.368 0.668
H -2.969 2.727 -0.704
C 0.348 -0.454 -0.699
H 0.957 -1.140 -1.271
H 3.881 -1.849 2.664
H -3.257 2.580 -3.153